Calculated electron affinities of radicals (gas phase, 298.15 K, ±0.5 kcal/mol)

radical: anion; electron affinity (kcal/mol)
O=C[C](C=CCCO)B(O)O: O=C[C-](C=CCCO)B(O)O; 62.2
[O]CCC=CC(C=O)B(O)O: O=CC(C=CCC[O-])B(O)O; 52.9
[O]B(O)C(C=O)C=CCCO: O=CC(C=CCCO)B([O-])O; 85.7
O=C[C](C=CCF)c1ccco1: O=C[C-](C=CCF)c1ccco1; 53.9